Computed bond dissociation enthalpies of C=CC(NC=CCC(C)=O)c1ccncc1 (gas phase, 298.15 K, machine-learned potential, ±0.6 kcal/mol)

| bond | radicals formed | bond dissociation enthalpy (kcal/mol) |
| --- | --- | --- |
| C-H | C=CC(NC=CCC(C)=O)c1[c]cncc1 + [H] (hydrogen atom) | 113.4 |
| C-H | [CH]=CC(NC=CCC(C)=O)c1ccncc1 + [H] (hydrogen atom) | 111.4 |
| C-H | C=CC(NC=[C]CC(C)=O)c1ccncc1 + [H] (hydrogen atom) | 110.7 |
| C-H | C=[C]C(NC=CCC(C)=O)c1ccncc1 + [H] (hydrogen atom) | 110.0 |
| C-H | C=CC(N[C]=CCC(C)=O)c1ccncc1 + [H] (hydrogen atom) | 108.3 |
| C-H | C=CC(NC=CCC(C)=O)c1c[c]ncc1 + [H] (hydrogen atom) | 107.5 |
| C-N | C=CC([NH])c1ccncc1 + [CH]=CCC(C)=O | 102.9 |
| C-C | [CH]=CNC(C=C)c1ccncc1 + [CH2]C(C)=O | 98.1 |
| C-H | [CH2]C(=O)CC=CNC(C=C)c1ccncc1 + [H] (hydrogen atom) | 95.9 |
| N-H | C=CC([N]C=CCC(C)=O)c1ccncc1 + [H] (hydrogen atom) | 87.8 |
| C-C | C=CC(NC=CC[C]=O)c1ccncc1 + [CH3] (methyl radical) | 86.3 |
| C-C | C=C[CH]NC=CCC(C)=O + [c]1ccncc1 | 79.0 |
| C-C | [CH]=C (vinyl radical) + CC(=O)CC=CN[CH]c1ccncc1 | 78.3 |
| C-H | C=CC(NC=C[CH]C(C)=O)c1ccncc1 + [H] (hydrogen atom) | 74.1 |
| C-H | C=C[C](NC=CCC(C)=O)c1ccncc1 + [H] (hydrogen atom) | 71.2 |
| C-C | [CH2]C=CNC(C=C)c1ccncc1 + C[C]=O (acetyl radical) | 68.7 |
| C-N | C=C[CH]c1ccncc1 + CC(=O)CC=C[NH] | 50.1 |